Bond lengths and angles, computed (gas phase, atoms numbered as in the SMILES, hydrogens last):

**O=C(/C=C\[N+](=O)[O-])CF**

bond: length (Å)
- O1=C2: 1.206
- C2-C3: 1.503
- C3=C4: 1.326
- C4-N5: 1.453
- N5=O6: 1.221
- N5-O7: 1.224
- C2-C8: 1.514
- C8-F9: 1.378

angle: value (degrees)
- O1-C2-C3: 120.0
- O1-C2-C8: 120.4
- C3-C2-C8: 119.3
- C2-C3-C4: 127.2
- C3-C4-N5: 121.4
- C4-N5-O6: 116.3
- C4-N5-O7: 118.1
- O6-N5-O7: 125.5
- C2-C8-F9: 111.2

**O=C(/C=C/[N+](=O)[O-])COc1ccccc1**

bond: length (Å)
- O1=C2: 1.211
- C2-C3: 1.491
- C3=C4: 1.328
- C4-N5: 1.457
- N5=O6: 1.221
- N5-O7: 1.224
- C2-C8: 1.521
- C8-O9: 1.407
- O9-C10: 1.372
- C10:C11: 1.391
- C11:C12: 1.396
- C12:C13: 1.385
- C13:C14: 1.395
- C14:C15: 1.384
- C15:C10: 1.394

angle: value (degrees)
- O1-C2-C3: 122.5
- O1-C2-C8: 120.4
- C3-C2-C8: 117.1
- C2-C3-C4: 119.1
- C3-C4-N5: 120.7
- C4-N5-O6: 118.9
- C4-N5-O7: 115.5
- O6-N5-O7: 125.6
- C2-C8-O9: 113.6
- C8-O9-C10: 116.7
- O9-C10-C11: 124.2
- O9-C10-C15: 115.3
- C11-C10-C15: 120.5
- C10-C11-C12: 119.1

**O=C(/C=C\[N+](=O)[O-])COc1ccccc1**

bond: length (Å)
- O1=C2: 1.208
- C2-C3: 1.501
- C3=C4: 1.327
- C4-N5: 1.453
- N5=O6: 1.222
- N5-O7: 1.223
- C2-C8: 1.524
- C8-O9: 1.407
- O9-C10: 1.368
- C10:C11: 1.391
- C11:C12: 1.396
- C12:C13: 1.385
- C13:C14: 1.395
- C14:C15: 1.384
- C15:C10: 1.395

angle: value (degrees)
- O1-C2-C3: 119.5
- O1-C2-C8: 120.3
- C3-C2-C8: 120.1
- C2-C3-C4: 128.2
- C3-C4-N5: 122.2
- C4-N5-O6: 116.1
- C4-N5-O7: 118.3
- O6-N5-O7: 125.6
- C2-C8-O9: 113.8
- C8-O9-C10: 117.2
- O9-C10-C11: 124.5
- O9-C10-C15: 115.2
- C11-C10-C15: 120.3
- C10-C11-C12: 119.2

**O=C(/C=C/[N+](=O)[O-])Cc1ccncc1**

bond: length (Å)
- O1=C2: 1.211
- C2-C3: 1.494
- C3=C4: 1.327
- C4-N5: 1.458
- N5=O6: 1.224
- N5-O7: 1.221
- C2-C8: 1.514
- C8-C9: 1.507
- C9:C10: 1.390
- C10:C11: 1.391
- C11:N12: 1.334
- N12:C13: 1.336
- C13:C14: 1.388
- C14:C9: 1.393

angle: value (degrees)
- O1-C2-C3: 121.6
- O1-C2-C8: 122.6
- C3-C2-C8: 115.8
- C2-C3-C4: 119.9
- C3-C4-N5: 120.5
- C4-N5-O6: 115.6
- C4-N5-O7: 118.8
- O6-N5-O7: 125.6
- C2-C8-C9: 110.0
- C8-C9-C10: 122.1
- C8-C9-C14: 120.4
- C10-C9-C14: 117.5
- C9-C10-C11: 119.1
- C10-C11-N12: 123.8

**O=C(/C=C/[SiH3])COc1ccccc1**

bond: length (Å)
- O1=C2: 1.213
- C2-C3: 1.489
- C3=C4: 1.341
- C4-Si5: 1.858
- C2-C6: 1.524
- C6-O7: 1.410
- O7-C8: 1.368
- C8:C9: 1.391
- C9:C10: 1.395
- C10:C11: 1.386
- C11:C12: 1.395
- C12:C13: 1.384
- C13:C8: 1.395

angle: value (degrees)
- O1-C2-C3: 122.9
- O1-C2-C6: 119.2
- C3-C2-C6: 117.9
- C2-C3-C4: 120.7
- C3-C4-Si5: 122.8
- C2-C6-O7: 114.4
- C6-O7-C8: 116.8
- O7-C8-C9: 124.3
- O7-C8-C13: 115.3
- C9-C8-C13: 120.3
- C8-C9-C10: 119.1
- C9-C10-C11: 121.0
- C10-C11-C12: 119.3
- C11-C12-C13: 120.5

**O=C(/C=C\[SiH3])COc1ccccc1**

bond: length (Å)
- O1=C2: 1.218
- C2-C3: 1.477
- C3=C4: 1.343
- C4-Si5: 1.879
- C2-C6: 1.520
- C6-O7: 1.409
- O7-C8: 1.369
- C8:C9: 1.391
- C9:C10: 1.396
- C10:C11: 1.386
- C11:C12: 1.394
- C12:C13: 1.385
- C13:C8: 1.395

angle: value (degrees)
- O1-C2-C3: 121.5
- O1-C2-C6: 119.1
- C3-C2-C6: 119.4
- C2-C3-C4: 119.4
- C3-C4-Si5: 125.5
- C2-C6-O7: 114.3
- C6-O7-C8: 116.9
- O7-C8-C9: 124.4
- O7-C8-C13: 115.3
- C9-C8-C13: 120.4
- C8-C9-C10: 119.1
- C9-C10-C11: 121.0
- C10-C11-C12: 119.3
- C11-C12-C13: 120.5